Electron affinities of radicals (calculated, isolated molecules, 298.15 K, ±2 kJ/mol)

radical	anion	electron affinity (kJ/mol)
C=CC([S])OCC=CC	C=CC([S-])OCC=CC	234.3
C=CCO[C](C=C)C=O	C=CCO[C-](C=C)C=O	171.3